# Calculated geometry (isolated molecules, Å, at the energy minimum)

21
C4H14N2Si
H -2.195 -0.204 1.763
C 1.025 -0.415 -1.144
H 2.855 0.475 -0.978
N 2.413 -0.385 -0.679
H 0.625 1.658 -0.874
C 0.204 0.710 -0.516
H 0.444 -1.379 1.338
H -0.306 1.568 1.394
H 0.600 -1.380 -0.861
H -2.519 1.356 -0.362
H 2.941 -1.140 -1.097
H 0.938 -0.347 -2.237
H 1.324 0.916 1.319
N -1.559 -0.829 1.284
Si -1.542 0.675 -1.235
H -2.004 -0.675 -1.605
H -0.041 -0.472 2.759
C -0.177 -0.549 1.676
C 0.292 0.734 1.016
H -1.491 1.454 -2.500
H -1.827 -1.770 1.538
SMILES: NCC[C@H]([SiH3])CN

52
C15H29FN3O2PS
H 4.434 -0.139 0.796
C -4.159 1.212 -0.797
H -3.332 1.923 -0.770
N -0.340 -1.400 0.037
H 0.788 1.869 2.672
H -4.279 -2.475 -0.244
H -2.583 -2.917 -0.054
H -1.909 -0.062 -1.867
H -3.730 0.733 1.309
H 0.161 0.365 -1.766
S -1.426 -0.374 0.726
H -3.862 0.838 -2.942
C 2.648 0.798 0.401
C 1.297 2.691 2.167
H 4.532 0.966 -0.388
H 4.563 0.927 2.860
H 3.453 -1.328 -1.445
C -4.026 0.298 -2.012
H 2.535 -0.078 -3.137
H 2.585 1.719 -1.571
H 1.417 3.512 2.874
H -0.350 -2.269 0.558
C 1.896 1.271 -0.853
P 2.967 2.244 1.547
C 1.044 -0.969 -0.264
C -3.355 -2.219 0.269
C 1.768 -0.329 0.946
H -2.814 -1.542 -2.155
O -1.059 0.960 0.348
H -4.930 -0.302 -2.124
C -2.960 -0.796 -0.107
H 1.021 -2.890 -1.252
H 1.168 2.032 -0.573
C 1.887 -0.715 -2.537
H 2.892 0.571 3.363
C -4.002 0.259 0.368
H 3.682 2.079 3.847
H 1.029 0.079 1.633
H -5.099 1.757 -0.736
H 0.664 3.040 1.353
H 2.353 -1.066 1.499
C -2.835 -0.587 -1.634
C 1.774 -2.221 -0.827
C 1.147 0.059 -1.427
H 2.326 -2.761 -0.058
C 3.578 1.356 3.039
F -5.220 -0.384 0.585
N 3.945 0.228 -0.013
H 1.157 -1.178 -3.206
O -1.588 -0.690 2.115
H -3.512 -2.319 1.339
N 2.658 -1.777 -1.891
SMILES: CP(C)[C@]1(N)C[C@H]2CNC[C@@]2(NS(=O)(=O)[C@]2(C)CCC[C@H]2F)C1

52
C15H29FN3O2PS
H 2.645 -1.994 -0.448
H 4.742 2.835 0.192
H 1.189 4.674 1.054
C -2.574 -0.886 1.342
C -3.557 0.122 1.945
H 0.288 -1.765 1.020
O -0.548 0.192 2.570
H 3.579 2.346 1.450
H -3.342 -4.096 2.027
H -2.298 -3.439 -0.111
P 2.448 3.345 -0.507
H -2.360 -1.167 -0.828
H -0.700 0.058 -1.822
H 4.159 1.132 -1.274
C -3.488 -3.088 1.646
H 3.497 1.800 -2.598
C 1.902 0.550 0.049
H -4.514 -0.372 2.110
C 0.387 0.053 -1.856
C -3.056 -1.413 -0.031
H 0.135 -1.659 -3.162
C 0.896 -0.902 -2.956
H -4.010 -0.942 -0.268
C 0.908 1.495 -1.937
H 1.121 -0.389 -3.890
N -0.043 -1.037 0.400
H 2.837 -0.892 -2.462
H 1.103 2.975 1.541
H 1.132 1.806 -2.959
H -3.709 0.950 1.257
N 3.326 1.134 -1.851
H 1.402 1.026 0.889
H 3.991 4.050 1.211
H -2.662 -1.869 3.304
C 3.816 3.103 0.701
H 1.087 -2.658 -0.970
F -1.233 -2.724 2.198
S -1.009 -0.011 1.228
O -1.216 1.129 0.382
H 0.145 2.166 -1.545
H -4.020 -3.336 -0.471
C 2.164 1.578 -1.056
C 0.979 -0.543 -0.545
H -4.502 -2.769 1.896
C -2.496 -2.121 2.260
H 0.119 3.564 0.198
H -3.192 0.510 2.894
N 2.086 -1.576 -2.439
C -3.225 -2.928 0.149
C 1.087 3.652 0.688
C 1.753 -1.794 -1.041
H 2.834 0.124 0.428
SMILES: CP(C)[C@]1(N)C[C@H]2CNC[C@@]2(NS(=O)(=O)[C@@]2(C)CCC[C@H]2F)C1

43
C16H24N2S
H 1.000 -0.589 -2.722
C -0.363 1.035 -0.909
H -0.314 3.331 1.402
H -2.780 -0.215 -3.072
C 1.172 1.899 0.713
H -2.593 -2.052 0.384
C 1.753 1.938 2.121
C -2.664 -2.567 -0.574
C 0.973 -2.730 -2.563
C 0.458 -1.453 -2.362
C 0.482 0.595 0.293
C -0.967 2.364 -0.441
C 2.556 0.699 2.536
H 1.912 -2.883 -3.078
C 0.731 -1.133 2.411
H 1.237 -1.708 1.633
N -0.795 -3.730 -1.508
H 3.353 1.009 3.214
S -0.547 -0.141 1.599
C -1.377 0.017 -1.431
H 1.198 0.112 4.088
H -1.250 3.007 -1.272
H -2.603 1.449 -2.509
H -1.871 2.162 0.138
H 3.054 0.260 1.666
H 0.569 3.870 -0.013
H -2.945 -3.603 -0.406
C 0.116 2.998 0.458
H 2.409 -1.099 3.703
H -3.444 -2.079 -1.159
H -2.135 -0.113 -0.658
C -2.067 0.521 -2.700
H 2.388 2.825 2.190
N 0.373 -3.836 -2.141
H -1.334 0.704 -3.488
H 0.183 -1.842 3.032
H 0.352 1.260 -1.710
H 1.200 -0.178 0.014
C -0.741 -1.328 -1.690
H 1.996 2.034 0.003
H 0.940 2.086 2.835
C -1.348 -2.534 -1.288
C 1.731 -0.364 3.261
SMILES: Cc1nnccc1[C@H](C)[C@H]1CC[C@H]2CCCCS[C@H]21

43
C16H24N2S
H -0.247 -2.439 -0.935
H -1.767 1.034 -3.687
C 0.111 -3.010 2.351
C -1.134 -0.322 2.315
N 2.843 -3.167 2.417
H -2.275 1.883 -2.246
H -1.602 -1.457 -2.639
C -1.533 -0.854 -1.734
H 0.226 0.157 -2.437
C -1.393 1.503 -2.774
H -1.920 -0.999 1.982
C 3.173 -0.876 1.825
H 0.874 0.228 1.906
H -1.470 0.696 2.126
C -0.290 3.501 -0.704
H 1.118 -0.701 -0.307
H -0.969 -3.008 2.353
H -2.551 -0.581 -1.446
C 2.242 -2.020 2.096
H -1.310 1.087 -0.002
C -0.826 -1.590 -0.576
H 4.194 -1.238 1.893
H -1.026 -0.441 3.393
H -1.273 3.258 -0.298
C -0.381 0.787 -0.501
H -0.744 3.046 -4.134
N 2.128 -4.256 2.700
C 0.107 -0.541 0.081
H 0.072 4.369 -0.155
H 0.474 4.449 -2.473
H 3.033 -0.077 2.555
S 0.799 2.127 -0.253
H 3.013 -0.443 0.838
C -0.383 3.833 -2.193
H -1.550 -1.984 0.136
C 0.199 -0.580 1.618
C -0.451 2.650 -3.160
C 0.839 -1.880 2.039
H 0.282 -5.090 2.914
H -1.270 4.459 -2.325
C 0.804 -4.174 2.671
C -0.717 0.423 -1.944
H 0.552 2.239 -3.287
SMILES: Cc1nnccc1[C@H](C)[C@H]1CC[C@H]2CCCCS[C@@H]21

43
C16H24N2S
H -3.886 0.737 0.011
S -0.661 -2.029 -0.617
C -0.984 3.712 0.172
H 0.260 -1.020 1.298
H 0.485 2.282 2.047
H 0.849 -5.196 0.697
C 2.244 0.147 -1.031
H -0.464 -3.225 1.430
C 0.444 -0.877 0.232
N -3.206 3.383 -1.392
H 2.032 -2.565 -1.550
H 0.863 -4.602 -0.954
H 3.303 0.398 -1.081
C -3.414 1.048 -0.922
C 0.869 -4.286 0.091
C 0.047 0.555 -0.207
H -1.276 -4.145 0.171
H -1.092 1.998 2.773
H 2.984 -4.260 0.288
C -0.411 -3.516 0.378
H -4.185 1.188 -1.673
H -2.750 0.241 -1.230
H 1.256 2.113 -1.163
H 3.536 -2.269 -0.704
N -2.658 4.594 -1.297
H 0.054 0.672 2.595
H 1.813 1.647 0.446
C -0.940 1.241 0.755
C -2.681 2.344 -0.739
C -1.582 4.751 -0.537
C 2.170 -3.538 0.374
H -0.460 0.466 -1.175
C -1.536 2.452 0.078
C 2.456 -2.359 -0.564
H -1.187 5.757 -0.500
H -0.108 3.908 0.775
H 2.474 -0.787 0.869
H 1.913 -0.121 -2.038
C -0.335 1.570 2.117
H 2.181 -3.193 1.413
H -1.748 0.524 0.918
C 1.373 1.272 -0.481
C 1.958 -1.010 -0.073
SMILES: Cc1nnccc1[C@H](C)[C@H]1CC[C@@H]2CCCCS[C@@H]21